## Proton affinities (computed, gas phase, 298.15 K, machine-learned potential, ±0.02 eV)

### CN(C)C(N[Si](C)(C)C)C(=O)O

{"ion_formed": "C[NH+](C)C(N[Si](C)(C)C)C(=O)O", "atom": "N", "proton_affinity_ev": 10.016}
{"ion_formed": "CN(C)C([NH2+][Si](C)(C)C)C(=O)O", "atom": "N", "proton_affinity_ev": 9.861}

### CN(C)NC(B(O)O)C(=O)O

{"ion_formed": "C[NH+](C)NC(B(O)O)C(=O)O", "atom": "N", "proton_affinity_ev": 9.836}
{"ion_formed": "CN(C)[NH2+]C(B(O)O)C(=O)O", "atom": "N", "proton_affinity_ev": 9.636}
{"ion_formed": "CN(C)NC(B(O)[OH2+])C(=O)O", "atom": "O", "proton_affinity_ev": 7.488}

### CN(C)NC(Cl)C(=O)O

{"ion_formed": "C[NH+](C)NC(Cl)C(=O)O", "atom": "N", "proton_affinity_ev": 9.587}
{"ion_formed": "CN(C)[NH2+]C(Cl)C(=O)O", "atom": "N", "proton_affinity_ev": 9.097}

### COC(=O)C(NC=O)C(=O)O

{"ion_formed": "COC(=O)C(NC=[OH+])C(=O)O", "atom": "O", "proton_affinity_ev": 9.023}